Calculated positions (pm), relaxed molecules. Atoms in the order of the SMILES, hydrogens last

NC/C=N/OC(=O)Cc1ccc(Cl)cc1

atom x y z
N1 174.3 19.0 248.0
C2 184.0 -118.6 200.6
C3 51.6 -174.6 158.5
N4 29.7 -189.6 34.0
O5 -103.1 -236.0 14.0
C6 -152.5 -206.1 -110.0
O7 -261.2 -247.9 -137.8
C8 -69.2 -117.3 -199.4
C9 -56.1 22.0 -142.5
C10 68.9 81.9 -128.1
C11 81.5 209.3 -74.0
C12 -32.8 276.9 -33.2
Cl13 -18.1 434.9 36.1
C14 -158.5 219.6 -46.9
C15 -169.3 92.3 -101.8
H16 129.2 76.9 178.2
H17 118.7 24.8 332.3
H18 251.8 -122.1 115.6
H19 226.9 -179.7 279.9
H20 -26.5 -193.8 231.6
H21 29.5 -160.9 -213.0
H22 -121.1 -115.3 -295.0
H23 157.6 27.8 -158.1
H24 178.4 255.6 -62.7
H25 -246.2 273.9 -14.9
H26 -267.1 47.1 -112.0

C1CC([C@H]2CCO2)C1

atom x y z
C1 -46.2 -193.0 142.3
C2 29.9 -64.9 182.6
C3 66.5 -45.7 33.6
C4 66.6 94.3 -20.8
C5 49.5 112.8 -172.4
C6 -70.8 199.6 -134.3
O7 -58.2 163.7 4.9
C8 -50.8 -139.5 -2.6
H9 17.8 -280.9 150.0
H10 -140.8 -213.4 191.9
H11 -38.9 13.4 214.0
H12 111.0 -73.4 254.6
H13 162.4 -92.8 10.6
H14 150.0 151.3 21.2
H15 23.0 20.8 -223.8
H16 130.7 162.5 -224.6
H17 -56.2 306.8 -149.0
H18 -167.5 170.1 -174.8
H19 -36.6 -210.5 -83.7
H20 -141.3 -81.3 -19.7

c1cc(CSCC2CC2)ccn1

atom x y z
C1 292.8 -48.2 -81.3
C2 199.2 -61.2 20.9
C3 133.7 52.1 68.2
C4 33.2 40.7 179.8
S5 -112.7 145.9 162.8
C6 -183.5 83.1 8.5
C7 -236.7 -57.1 16.6
C8 -263.4 -131.4 -111.3
C9 -149.1 -172.8 -22.9
C10 166.8 173.9 9.5
C11 261.7 176.5 -91.9
N12 324.7 68.0 -138.3
H13 344.1 -135.6 -119.3
H14 177.8 -158.7 62.5
H15 78.4 73.0 273.7
H16 2.7 -63.0 191.9
H17 -263.7 153.6 -13.8
H18 -109.3 91.6 -71.1
H19 -305.9 -74.7 97.9
H20 -350.4 -195.0 -115.6
H21 -239.0 -81.1 -203.7
H22 -158.4 -265.1 32.3
H23 -49.4 -149.9 -57.8
H24 118.0 265.0 41.2
H25 288.4 270.4 -138.7